Reaction enthalpies from bond strengths, calculated (gas phase, 298.15 K, bond dissociation enthalpies in kJ/mol, machine-learned potential, ±2 kJ/mol)

O=C(N[SiH3])NCO + Br (hydrogen bromide) → OCBr + NC(=O)N[SiH3]
Broken: C-N in O=C(N[SiH3])NCO 399, Br-H in Br (hydrogen bromide) 365
Formed: C-Br in OCBr 287, N-H in NC(=O)N[SiH3] 456
ΔH = 764 - 743 = 21 kJ/mol

CC(=O)OCNC(=O)c1cccc(O)c1 + O (water) → CC(=O)OCNO + O=Cc1cccc(O)c1
Broken: N-C in CC(=O)OCNC(=O)c1cccc(O)c1 414, O-H in O (water) 496
Formed: N-O in CC(=O)OCNO 274, C-H in O=Cc1cccc(O)c1 382
ΔH = 910 - 656 = 254 kJ/mol

CC(=O)OC(C=O)CN(C)C + OO (hydrogen peroxide) → CC(=O)OO (peracetic acid) + CN(C)CC(O)C=O
Broken: O-C in CC(=O)OC(C=O)CN(C)C 329, O-O in OO (hydrogen peroxide) 210
Formed: O-O in CC(=O)OO (peracetic acid) 192, C-O in CN(C)CC(O)C=O 367
ΔH = 539 - 559 = -20 kJ/mol

C=CCC=CCO + N (ammonia) → C=CCC=CCN + O (water)
Broken: C-O in C=CCC=CCO 332, N-H in N (ammonia) 449
Formed: C-N in C=CCC=CCN 297, O-H in O (water) 496
ΔH = 781 - 793 = -12 kJ/mol

C=CCC=CC(=O)CSC + [H][H] (hydrogen) → CSCC=O + C=CCC=C
Broken: C-C in C=CCC=CC(=O)CSC 409, H-H in [H][H] (hydrogen) 435
Formed: C-H in CSCC=O 377, C-H in C=CCC=C 465
ΔH = 844 - 842 = 2 kJ/mol

COCCC(=O)ON=COC(F)(F)F + C (methane) → COC(F)(F)F + C=NOC(=O)CCOC
Broken: O-C in COCCC(=O)ON=COC(F)(F)F 433, C-H in C (methane) 438
Formed: O-C in COC(F)(F)F 407, C-H in C=NOC(=O)CCOC 438
ΔH = 871 - 845 = 26 kJ/mol